Calculated bond lengths and angles (isolated molecules, atoms numbered as in the SMILES, hydrogens last):

N[C@@H](NCC(=O)O)C(=O)O:

{"bond": "N1-C2", "length_angstrom": 1.455}
{"bond": "C2-N3", "length_angstrom": 1.445}
{"bond": "N3-C4", "length_angstrom": 1.439}
{"bond": "C4-C5", "length_angstrom": 1.517}
{"bond": "C5=O6", "length_angstrom": 1.201}
{"bond": "C5-O7", "length_angstrom": 1.347}
{"bond": "C2-C8", "length_angstrom": 1.534}
{"bond": "C8=O9", "length_angstrom": 1.199}
{"bond": "C8-O10", "length_angstrom": 1.333}

{"angle": "N1-C2-N3", "value_degrees": 114.0}
{"angle": "N1-C2-C8", "value_degrees": 109.5}
{"angle": "N3-C2-C8", "value_degrees": 107.5}
{"angle": "C2-N3-C4", "value_degrees": 115.0}
{"angle": "N3-C4-C5", "value_degrees": 115.2}
{"angle": "C4-C5-O6", "value_degrees": 125.6}
{"angle": "C4-C5-O7", "value_degrees": 111.1}
{"angle": "O6-C5-O7", "value_degrees": 123.3}
{"angle": "C2-C8-O9", "value_degrees": 122.8}
{"angle": "C2-C8-O10", "value_degrees": 113.9}
{"angle": "O9-C8-O10", "value_degrees": 123.3}

N[C@@H](Nc1ccc(F)cc1)C(=O)O:

{"bond": "N1-C2", "length_angstrom": 1.455}
{"bond": "C2-N3", "length_angstrom": 1.432}
{"bond": "N3-C4", "length_angstrom": 1.400}
{"bond": "C4:C5", "length_angstrom": 1.398}
{"bond": "C5:C6", "length_angstrom": 1.387}
{"bond": "C6:C7", "length_angstrom": 1.383}
{"bond": "C7-F8", "length_angstrom": 1.347}
{"bond": "C7:C9", "length_angstrom": 1.380}
{"bond": "C9:C10", "length_angstrom": 1.392}
{"bond": "C2-C11", "length_angstrom": 1.526}
{"bond": "C11=O12", "length_angstrom": 1.203}
{"bond": "C11-O13", "length_angstrom": 1.344}
{"bond": "C10:C4", "length_angstrom": 1.396}

{"angle": "N1-C2-N3", "value_degrees": 110.6}
{"angle": "N1-C2-C11", "value_degrees": 113.4}
{"angle": "N3-C2-C11", "value_degrees": 107.7}
{"angle": "C2-N3-C4", "value_degrees": 119.3}
{"angle": "N3-C4-C5", "value_degrees": 119.3}
{"angle": "N3-C4-C10", "value_degrees": 121.5}
{"angle": "C5-C4-C10", "value_degrees": 119.1}
{"angle": "C4-C5-C6", "value_degrees": 120.8}
{"angle": "C5-C6-C7", "value_degrees": 118.8}
{"angle": "C6-C7-F8", "value_degrees": 119.0}
{"angle": "C6-C7-C9", "value_degrees": 121.7}
{"angle": "F8-C7-C9", "value_degrees": 119.3}
{"angle": "C7-C9-C10", "value_degrees": 119.3}
{"angle": "C9-C10-C4", "value_degrees": 120.3}

NC[C@@H](NCF)C(=O)O:

{"bond": "N1-C2", "length_angstrom": 1.455}
{"bond": "C2-C3", "length_angstrom": 1.527}
{"bond": "C3-N4", "length_angstrom": 1.453}
{"bond": "N4-C5", "length_angstrom": 1.410}
{"bond": "C5-F6", "length_angstrom": 1.406}
{"bond": "C3-C7", "length_angstrom": 1.515}
{"bond": "C7=O8", "length_angstrom": 1.203}
{"bond": "C7-O9", "length_angstrom": 1.344}

{"angle": "N1-C2-C3", "value_degrees": 108.5}
{"angle": "C2-C3-N4", "value_degrees": 110.2}
{"angle": "C2-C3-C7", "value_degrees": 108.8}
{"angle": "N4-C3-C7", "value_degrees": 111.3}
{"angle": "C3-N4-C5", "value_degrees": 114.8}
{"angle": "N4-C5-F6", "value_degrees": 112.9}
{"angle": "C3-C7-O8", "value_degrees": 124.4}
{"angle": "C3-C7-O9", "value_degrees": 112.1}
{"angle": "O8-C7-O9", "value_degrees": 123.4}

NC[C@@H](NCl)C(=O)O:

{"bond": "N1-C2", "length_angstrom": 1.469}
{"bond": "C2-C3", "length_angstrom": 1.525}
{"bond": "C3-N4", "length_angstrom": 1.457}
{"bond": "N4-Cl5", "length_angstrom": 1.738}
{"bond": "C3-C6", "length_angstrom": 1.532}
{"bond": "C6=O7", "length_angstrom": 1.203}
{"bond": "C6-O8", "length_angstrom": 1.328}

{"angle": "N1-C2-C3", "value_degrees": 109.6}
{"angle": "C2-C3-N4", "value_degrees": 109.3}
{"angle": "C2-C3-C6", "value_degrees": 113.7}
{"angle": "N4-C3-C6", "value_degrees": 107.1}
{"angle": "C3-N4-Cl5", "value_degrees": 110.1}
{"angle": "C3-C6-O7", "value_degrees": 121.5}
{"angle": "C3-C6-O8", "value_degrees": 115.7}
{"angle": "O7-C6-O8", "value_degrees": 122.8}

NC[C@@H](Nc1ccccc1)C(=O)O:

{"bond": "N1-C2", "length_angstrom": 1.469}
{"bond": "C2-C3", "length_angstrom": 1.533}
{"bond": "C3-N4", "length_angstrom": 1.435}
{"bond": "N4-C5", "length_angstrom": 1.392}
{"bond": "C5:C6", "length_angstrom": 1.402}
{"bond": "C6:C7", "length_angstrom": 1.384}
{"bond": "C7:C8", "length_angstrom": 1.394}
{"bond": "C8:C9", "length_angstrom": 1.386}
{"bond": "C9:C10", "length_angstrom": 1.393}
{"bond": "C3-C11", "length_angstrom": 1.531}
{"bond": "C11=O12", "length_angstrom": 1.203}
{"bond": "C11-O13", "length_angstrom": 1.330}
{"bond": "C10:C5", "length_angstrom": 1.397}

{"angle": "N1-C2-C3", "value_degrees": 109.4}
{"angle": "C2-C3-N4", "value_degrees": 111.5}
{"angle": "C2-C3-C11", "value_degrees": 111.4}
{"angle": "N4-C3-C11", "value_degrees": 108.4}
{"angle": "C3-N4-C5", "value_degrees": 120.6}
{"angle": "N4-C5-C6", "value_degrees": 118.8}
{"angle": "N4-C5-C10", "value_degrees": 122.7}
{"angle": "C6-C5-C10", "value_degrees": 118.5}
{"angle": "C5-C6-C7", "value_degrees": 120.7}
{"angle": "C6-C7-C8", "value_degrees": 120.7}
{"angle": "C7-C8-C9", "value_degrees": 118.9}
{"angle": "C8-C9-C10", "value_degrees": 120.9}
{"angle": "C9-C10-C5", "value_degrees": 120.3}
{"angle": "C3-C11-O12", "value_degrees": 122.3}

NCNC(C(=O)O)C(=O)O:

{"bond": "N1-C2", "length_angstrom": 1.467}
{"bond": "C2-N3", "length_angstrom": 1.440}
{"bond": "N3-C4", "length_angstrom": 1.446}
{"bond": "C4-C5", "length_angstrom": 1.546}
{"bond": "C5=O6", "length_angstrom": 1.204}
{"bond": "C5-O7", "length_angstrom": 1.317}
{"bond": "C4-C8", "length_angstrom": 1.535}
{"bond": "C8=O9", "length_angstrom": 1.217}
{"bond": "C8-O10", "length_angstrom": 1.307}

{"angle": "N1-C2-N3", "value_degrees": 108.7}
{"angle": "C2-N3-C4", "value_degrees": 117.0}
{"angle": "N3-C4-C5", "value_degrees": 107.8}
{"angle": "N3-C4-C8", "value_degrees": 115.1}
{"angle": "C5-C4-C8", "value_degrees": 113.6}
{"angle": "C4-C5-O6", "value_degrees": 119.7}
{"angle": "C4-C5-O7", "value_degrees": 117.0}
{"angle": "O6-C5-O7", "value_degrees": 123.2}
{"angle": "C4-C8-O9", "value_degrees": 120.8}
{"angle": "C4-C8-O10", "value_degrees": 117.9}
{"angle": "O9-C8-O10", "value_degrees": 121.2}